Reaction enthalpies from bond strengths, computed (gas phase, 298.15 K, bond dissociation enthalpies in kcal/mol, from a machine-learned potential, ±0.5 kcal/mol)

CCC=CC[N+](=O)[O-] + [H][H] → C + CC=CC[N+](=O)[O-]; broken C-C in CCC=CC[N+](=O)[O-] 75.5, H-H in [H][H] 104.1; formed C-H in C 104.7, C-H in CC=CC[N+](=O)[O-] 87.8; ΔH 179.6 - 192.5 = -12.9 kcal/mol